**Calculated bond dissociation enthalpy by substituent (gas phase, 298.15 K, from a machine-learned potential, ±0.02 eV)**

{"substituent": "dimethylamino", "molecule": "CN(C)c1ccc2ccc(N(C)C)nc2c1", "product": "CN(C)c1[c]cc2ccc(N(C)C)nc2c1 + [H]", "bond_dissociation_enthalpy_ev": 4.828}
{"substituent": "tert-butyl", "molecule": "CN(C)c1ccc2ccc(C(C)(C)C)cc2n1", "product": "CN(C)c1ccc2c[c]c(C(C)(C)C)cc2n1 + [H]", "bond_dissociation_enthalpy_ev": 4.846}
{"substituent": "carbamoyl", "molecule": "CN(C)c1ccc2ccc(C(N)=O)cc2n1", "product": "CN(C)c1ccc2c[c]c(C(N)=O)cc2n1 + [H]", "bond_dissociation_enthalpy_ev": 4.864}
{"substituent": "isopropyl", "molecule": "CC(C)c1ccc2ccc(N(C)C)nc2c1", "product": "CC(C)c1[c]cc2ccc(N(C)C)nc2c1 + [H]", "bond_dissociation_enthalpy_ev": 4.874}
{"substituent": "cyclopropyl", "molecule": "CN(C)c1ccc2ccc(C3CC3)cc2n1", "product": "CN(C)c1ccc2c[c]c(C3CC3)cc2n1 + [H]", "bond_dissociation_enthalpy_ev": 4.877}
{"substituent": "vinyl", "molecule": "C=Cc1ccc2ccc(N(C)C)nc2c1", "product": "C=Cc1[c]cc2ccc(N(C)C)nc2c1 + [H]", "bond_dissociation_enthalpy_ev": 4.884}
{"substituent": "aminomethyl", "molecule": "CN(C)c1ccc2ccc(CN)cc2n1", "product": "CN(C)c1ccc2c[c]c(CN)cc2n1 + [H]", "bond_dissociation_enthalpy_ev": 4.894}
{"substituent": "ethyl", "molecule": "CCc1ccc2ccc(N(C)C)nc2c1", "product": "CCc1[c]cc2ccc(N(C)C)nc2c1 + [H]", "bond_dissociation_enthalpy_ev": 4.898}
{"substituent": "methyl", "molecule": "Cc1ccc2ccc(N(C)C)nc2c1", "product": "Cc1[c]cc2ccc(N(C)C)nc2c1 + [H]", "bond_dissociation_enthalpy_ev": 4.900}
{"substituent": "H", "molecule": "CN(C)c1ccc2ccccc2n1", "product": "CN(C)c1ccc2c[c]ccc2n1 + [H]", "bond_dissociation_enthalpy_ev": 4.909}
{"substituent": "acetyl", "molecule": "CC(=O)c1ccc2ccc(N(C)C)nc2c1", "product": "CC(=O)c1[c]cc2ccc(N(C)C)nc2c1 + [H]", "bond_dissociation_enthalpy_ev": 4.917}
{"substituent": "mercapto", "molecule": "CN(C)c1ccc2ccc(S)cc2n1", "product": "CN(C)c1ccc2c[c]c(S)cc2n1 + [H]", "bond_dissociation_enthalpy_ev": 4.924}
{"substituent": "amino", "molecule": "CN(C)c1ccc2ccc(N)cc2n1", "product": "CN(C)c1ccc2c[c]c(N)cc2n1 + [H]", "bond_dissociation_enthalpy_ev": 4.926}
{"substituent": "acetamido", "molecule": "CC(=O)Nc1ccc2ccc(N(C)C)nc2c1", "product": "CC(=O)Nc1[c]cc2ccc(N(C)C)nc2c1 + [H]", "bond_dissociation_enthalpy_ev": 4.928}
{"substituent": "methylthio", "molecule": "CSc1ccc2ccc(N(C)C)nc2c1", "product": "CSc1[c]cc2ccc(N(C)C)nc2c1 + [H]", "bond_dissociation_enthalpy_ev": 4.936}
{"substituent": "hydroxymethyl", "molecule": "CN(C)c1ccc2ccc(CO)cc2n1", "product": "CN(C)c1ccc2c[c]c(CO)cc2n1 + [H]", "bond_dissociation_enthalpy_ev": 4.939}
{"substituent": "hydroxy", "molecule": "CN(C)c1ccc2ccc(O)cc2n1", "product": "CN(C)c1ccc2c[c]c(O)cc2n1 + [H]", "bond_dissociation_enthalpy_ev": 4.962}
{"substituent": "ethynyl", "molecule": "C#Cc1ccc2ccc(N(C)C)nc2c1", "product": "C#Cc1[c]cc2ccc(N(C)C)nc2c1 + [H]", "bond_dissociation_enthalpy_ev": 4.963}
{"substituent": "acetoxy", "molecule": "CC(=O)Oc1ccc2ccc(N(C)C)nc2c1", "product": "CC(=O)Oc1[c]cc2ccc(N(C)C)nc2c1 + [H]", "bond_dissociation_enthalpy_ev": 4.963}
{"substituent": "methoxycarbonyl", "molecule": "COC(=O)c1ccc2ccc(N(C)C)nc2c1", "product": "COC(=O)c1[c]cc2ccc(N(C)C)nc2c1 + [H]", "bond_dissociation_enthalpy_ev": 4.965}
{"substituent": "methoxy", "molecule": "COc1ccc2ccc(N(C)C)nc2c1", "product": "COc1[c]cc2ccc(N(C)C)nc2c1 + [H]", "bond_dissociation_enthalpy_ev": 4.967}
{"substituent": "bromo", "molecule": "CN(C)c1ccc2ccc(Br)cc2n1", "product": "CN(C)c1ccc2c[c]c(Br)cc2n1 + [H]", "bond_dissociation_enthalpy_ev": 4.970}
{"substituent": "trifluoromethyl", "molecule": "CN(C)c1ccc2ccc(C(F)(F)F)cc2n1", "product": "CN(C)c1ccc2c[c]c(C(F)(F)F)cc2n1 + [H]", "bond_dissociation_enthalpy_ev": 4.972}
{"substituent": "carboxy", "molecule": "CN(C)c1ccc2ccc(C(=O)O)cc2n1", "product": "CN(C)c1ccc2c[c]c(C(=O)O)cc2n1 + [H]", "bond_dissociation_enthalpy_ev": 4.974}
{"substituent": "methylsulfonyl", "molecule": "CN(C)c1ccc2ccc(S(C)(=O)=O)cc2n1", "product": "CN(C)c1ccc2c[c]c(S(C)(=O)=O)cc2n1 + [H]", "bond_dissociation_enthalpy_ev": 4.984}
{"substituent": "formyl", "molecule": "CN(C)c1ccc2ccc(C=O)cc2n1", "product": "CN(C)c1ccc2c[c]c(C=O)cc2n1 + [H]", "bond_dissociation_enthalpy_ev": 4.985}
{"substituent": "chloro", "molecule": "CN(C)c1ccc2ccc(Cl)cc2n1", "product": "CN(C)c1ccc2c[c]c(Cl)cc2n1 + [H]", "bond_dissociation_enthalpy_ev": 4.986}
{"substituent": "cyano", "molecule": "CN(C)c1ccc2ccc(C#N)cc2n1", "product": "CN(C)c1ccc2c[c]c(C#N)cc2n1 + [H]", "bond_dissociation_enthalpy_ev": 4.989}
{"substituent": "fluoro", "molecule": "CN(C)c1ccc2ccc(F)cc2n1", "product": "CN(C)c1ccc2c[c]c(F)cc2n1 + [H]", "bond_dissociation_enthalpy_ev": 5.012}
{"substituent": "nitro", "molecule": "CN(C)c1ccc2ccc([N+](=O)[O-])cc2n1", "product": "CN(C)c1ccc2c[c]c([N+](=O)[O-])cc2n1 + [H]", "bond_dissociation_enthalpy_ev": 5.029}

{"substituent": "dimethylamino", "molecule": "C#Cc1ccc(N(C)C)[nH]1", "product": "C#Cc1[c]cc(N(C)C)[nH]1 + [H]", "bond_dissociation_enthalpy_ev": 5.186}
{"substituent": "amino", "molecule": "C#Cc1ccc(N)[nH]1", "product": "C#Cc1[c]cc(N)[nH]1 + [H]", "bond_dissociation_enthalpy_ev": 5.189}
{"substituent": "benzyl", "molecule": "C#Cc1ccc(Cc2ccccc2)[nH]1", "product": "C#Cc1[c]cc(Cc2ccccc2)[nH]1 + [H]", "bond_dissociation_enthalpy_ev": 5.197}
{"substituent": "aminomethyl", "molecule": "C#Cc1ccc(CN)[nH]1", "product": "C#Cc1[c]cc(CN)[nH]1 + [H]", "bond_dissociation_enthalpy_ev": 5.197}
{"substituent": "methoxy", "molecule": "C#Cc1ccc(OC)[nH]1", "product": "C#Cc1[c]cc(OC)[nH]1 + [H]", "bond_dissociation_enthalpy_ev": 5.197}
{"substituent": "cyclopropyl", "molecule": "C#Cc1ccc(C2CC2)[nH]1", "product": "C#Cc1[c]cc(C2CC2)[nH]1 + [H]", "bond_dissociation_enthalpy_ev": 5.198}
{"substituent": "tert-butyl", "molecule": "C#Cc1ccc(C(C)(C)C)[nH]1", "product": "C#Cc1[c]cc(C(C)(C)C)[nH]1 + [H]", "bond_dissociation_enthalpy_ev": 5.199}
{"substituent": "methylthio", "molecule": "C#Cc1ccc(SC)[nH]1", "product": "C#Cc1[c]cc(SC)[nH]1 + [H]", "bond_dissociation_enthalpy_ev": 5.199}
{"substituent": "isopropyl", "molecule": "C#Cc1ccc(C(C)C)[nH]1", "product": "C#Cc1[c]cc(C(C)C)[nH]1 + [H]", "bond_dissociation_enthalpy_ev": 5.199}
{"substituent": "ethyl", "molecule": "C#Cc1ccc(CC)[nH]1", "product": "C#Cc1[c]cc(CC)[nH]1 + [H]", "bond_dissociation_enthalpy_ev": 5.200}
{"substituent": "hydroxy", "molecule": "C#Cc1ccc(O)[nH]1", "product": "C#Cc1[c]cc(O)[nH]1 + [H]", "bond_dissociation_enthalpy_ev": 5.201}
{"substituent": "mercapto", "molecule": "C#Cc1ccc(S)[nH]1", "product": "C#Cc1[c]cc(S)[nH]1 + [H]", "bond_dissociation_enthalpy_ev": 5.201}
{"substituent": "methyl", "molecule": "C#Cc1ccc(C)[nH]1", "product": "C#Cc1[c]cc(C)[nH]1 + [H]", "bond_dissociation_enthalpy_ev": 5.201}
{"substituent": "phenyl", "molecule": "C#Cc1ccc(-c2ccccc2)[nH]1", "product": "C#Cc1[c]cc(-c2ccccc2)[nH]1 + [H]", "bond_dissociation_enthalpy_ev": 5.207}
{"substituent": "H", "molecule": "C#Cc1ccc[nH]1", "product": "C#Cc1[c]cc[nH]1 + [H]", "bond_dissociation_enthalpy_ev": 5.207}
{"substituent": "bromo", "molecule": "C#Cc1ccc(Br)[nH]1", "product": "C#Cc1[c]cc(Br)[nH]1 + [H]", "bond_dissociation_enthalpy_ev": 5.208}
{"substituent": "hydroxymethyl", "molecule": "C#Cc1ccc(CO)[nH]1", "product": "C#Cc1[c]cc(CO)[nH]1 + [H]", "bond_dissociation_enthalpy_ev": 5.208}
{"substituent": "acetyl", "molecule": "C#Cc1ccc(C(C)=O)[nH]1", "product": "C#Cc1[c]cc(C(C)=O)[nH]1 + [H]", "bond_dissociation_enthalpy_ev": 5.211}
{"substituent": "acetamido", "molecule": "C#Cc1ccc(NC(C)=O)[nH]1", "product": "C#Cc1[c]cc(NC(C)=O)[nH]1 + [H]", "bond_dissociation_enthalpy_ev": 5.212}
{"substituent": "chloro", "molecule": "C#Cc1ccc(Cl)[nH]1", "product": "C#Cc1[c]cc(Cl)[nH]1 + [H]", "bond_dissociation_enthalpy_ev": 5.212}
{"substituent": "fluoro", "molecule": "C#Cc1ccc(F)[nH]1", "product": "C#Cc1[c]cc(F)[nH]1 + [H]", "bond_dissociation_enthalpy_ev": 5.212}
{"substituent": "vinyl", "molecule": "C#Cc1ccc(C=C)[nH]1", "product": "C#Cc1[c]cc(C=C)[nH]1 + [H]", "bond_dissociation_enthalpy_ev": 5.213}
{"substituent": "acetoxy", "molecule": "C#Cc1ccc(OC(C)=O)[nH]1", "product": "C#Cc1[c]cc(OC(C)=O)[nH]1 + [H]", "bond_dissociation_enthalpy_ev": 5.214}
{"substituent": "methoxycarbonyl", "molecule": "C#Cc1ccc(C(=O)OC)[nH]1", "product": "C#Cc1[c]cc(C(=O)OC)[nH]1 + [H]", "bond_dissociation_enthalpy_ev": 5.216}
{"substituent": "ethynyl", "molecule": "C#Cc1ccc(C#C)[nH]1", "product": "C#Cc1[c]cc(C#C)[nH]1 + [H]", "bond_dissociation_enthalpy_ev": 5.218}
{"substituent": "formyl", "molecule": "C#Cc1ccc(C=O)[nH]1", "product": "C#Cc1[c]cc(C=O)[nH]1 + [H]", "bond_dissociation_enthalpy_ev": 5.219}
{"substituent": "carboxy", "molecule": "C#Cc1ccc(C(=O)O)[nH]1", "product": "C#Cc1[c]cc(C(=O)O)[nH]1 + [H]", "bond_dissociation_enthalpy_ev": 5.221}
{"substituent": "methylsulfonyl", "molecule": "C#Cc1ccc(S(C)(=O)=O)[nH]1", "product": "C#Cc1[c]cc(S(C)(=O)=O)[nH]1 + [H]", "bond_dissociation_enthalpy_ev": 5.222}
{"substituent": "trifluoromethyl", "molecule": "C#Cc1ccc(C(F)(F)F)[nH]1", "product": "C#Cc1[c]cc(C(F)(F)F)[nH]1 + [H]", "bond_dissociation_enthalpy_ev": 5.233}
{"substituent": "nitro", "molecule": "C#Cc1ccc([N+](=O)[O-])[nH]1", "product": "C#Cc1[c]cc([N+](=O)[O-])[nH]1 + [H]", "bond_dissociation_enthalpy_ev": 5.237}
{"substituent": "cyano", "molecule": "C#Cc1ccc(C#N)[nH]1", "product": "C#Cc1[c]cc(C#N)[nH]1 + [H]", "bond_dissociation_enthalpy_ev": 5.241}

{"substituent": "trifluoromethyl", "molecule": "CS(=O)(=O)CCCCCC(F)(F)F", "product": "[CH2]S(C)(=O)=O + [CH2]CCCC(F)(F)F", "bond_dissociation_enthalpy_ev": 3.994}
{"substituent": "cyano", "molecule": "CS(=O)(=O)CCCCCC#N", "product": "[CH2]S(C)(=O)=O + [CH2]CCCC#N", "bond_dissociation_enthalpy_ev": 3.999}
{"substituent": "chloro", "molecule": "CS(=O)(=O)CCCCCCl", "product": "[CH2]S(C)(=O)=O + [CH2]CCCCl", "bond_dissociation_enthalpy_ev": 4.004}
{"substituent": "cyclopropyl", "molecule": "CS(=O)(=O)CCCCCC1CC1", "product": "[CH2]S(C)(=O)=O + [CH2]CCCC1CC1", "bond_dissociation_enthalpy_ev": 4.005}
{"substituent": "tert-butyl", "molecule": "CC(C)(C)CCCCCS(C)(=O)=O", "product": "[CH2]CCCC(C)(C)C + [CH2]S(C)(=O)=O", "bond_dissociation_enthalpy_ev": 4.006}
{"substituent": "mercapto", "molecule": "CS(=O)(=O)CCCCCS", "product": "[CH2]S(C)(=O)=O + [CH2]CCCS", "bond_dissociation_enthalpy_ev": 4.007}
{"substituent": "bromo", "molecule": "CS(=O)(=O)CCCCCBr", "product": "[CH2]S(C)(=O)=O + [CH2]CCCBr", "bond_dissociation_enthalpy_ev": 4.013}
{"substituent": "aminomethyl", "molecule": "CS(=O)(=O)CCCCCCN", "product": "[CH2]S(C)(=O)=O + [CH2]CCCCN", "bond_dissociation_enthalpy_ev": 4.019}
{"substituent": "vinyl", "molecule": "C=CCCCCCS(C)(=O)=O", "product": "[CH2]CCCC=C + [CH2]S(C)(=O)=O", "bond_dissociation_enthalpy_ev": 4.020}
{"substituent": "H", "molecule": "CCCCCS(C)(=O)=O", "product": "[CH2]CCC + [CH2]S(C)(=O)=O", "bond_dissociation_enthalpy_ev": 4.021}
{"substituent": "fluoro", "molecule": "CS(=O)(=O)CCCCCF", "product": "[CH2]S(C)(=O)=O + [CH2]CCCF", "bond_dissociation_enthalpy_ev": 4.021}
{"substituent": "methyl", "molecule": "CCCCCCS(C)(=O)=O", "product": "[CH2]CCCC + [CH2]S(C)(=O)=O", "bond_dissociation_enthalpy_ev": 4.023}
{"substituent": "nitro", "molecule": "CS(=O)(=O)CCCCC[N+](=O)[O-]", "product": "[CH2]S(C)(=O)=O + [CH2]CCC[N+](=O)[O-]", "bond_dissociation_enthalpy_ev": 4.023}
{"substituent": "ethynyl", "molecule": "C#CCCCCCS(C)(=O)=O", "product": "C#CCCC[CH2] + [CH2]S(C)(=O)=O", "bond_dissociation_enthalpy_ev": 4.024}
{"substituent": "ethyl", "molecule": "CCCCCCCS(C)(=O)=O", "product": "[CH2]CCCCC + [CH2]S(C)(=O)=O", "bond_dissociation_enthalpy_ev": 4.024}
{"substituent": "isopropyl", "molecule": "CC(C)CCCCCS(C)(=O)=O", "product": "[CH2]CCCC(C)C + [CH2]S(C)(=O)=O", "bond_dissociation_enthalpy_ev": 4.025}
{"substituent": "carboxy", "molecule": "CS(=O)(=O)CCCCCC(=O)O", "product": "[CH2]S(C)(=O)=O + [CH2]CCCC(=O)O", "bond_dissociation_enthalpy_ev": 4.026}
{"substituent": "phenyl", "molecule": "CS(=O)(=O)CCCCCc1ccccc1", "product": "[CH2]S(C)(=O)=O + [CH2]CCCc1ccccc1", "bond_dissociation_enthalpy_ev": 4.028}
{"substituent": "methoxy", "molecule": "COCCCCCS(C)(=O)=O", "product": "[CH2]CCCOC + [CH2]S(C)(=O)=O", "bond_dissociation_enthalpy_ev": 4.030}
{"substituent": "methylthio", "molecule": "CSCCCCCS(C)(=O)=O", "product": "[CH2]CCCSC + [CH2]S(C)(=O)=O", "bond_dissociation_enthalpy_ev": 4.031}
{"substituent": "amino", "molecule": "CS(=O)(=O)CCCCCN", "product": "[CH2]S(C)(=O)=O + [CH2]CCCN", "bond_dissociation_enthalpy_ev": 4.034}
{"substituent": "formyl", "molecule": "CS(=O)(=O)CCCCCC=O", "product": "[CH2]S(C)(=O)=O + [CH2]CCCC=O", "bond_dissociation_enthalpy_ev": 4.036}
{"substituent": "dimethylamino", "molecule": "CN(C)CCCCCS(C)(=O)=O", "product": "[CH2]CCCN(C)C + [CH2]S(C)(=O)=O", "bond_dissociation_enthalpy_ev": 4.042}
{"substituent": "hydroxy", "molecule": "CS(=O)(=O)CCCCCO", "product": "[CH2]S(C)(=O)=O + [CH2]CCCO", "bond_dissociation_enthalpy_ev": 4.051}
{"substituent": "hydroxymethyl", "molecule": "CS(=O)(=O)CCCCCCO", "product": "[CH2]S(C)(=O)=O + [CH2]CCCCO", "bond_dissociation_enthalpy_ev": 4.051}
{"substituent": "acetoxy", "molecule": "CC(=O)OCCCCCS(C)(=O)=O", "product": "[CH2]CCCOC(C)=O + [CH2]S(C)(=O)=O", "bond_dissociation_enthalpy_ev": 4.056}
{"substituent": "acetyl", "molecule": "CC(=O)CCCCCS(C)(=O)=O", "product": "[CH2]CCCC(C)=O + [CH2]S(C)(=O)=O", "bond_dissociation_enthalpy_ev": 4.068}
{"substituent": "benzyl", "molecule": "CS(=O)(=O)CCCCCCc1ccccc1", "product": "[CH2]S(C)(=O)=O + [CH2]CCCCc1ccccc1", "bond_dissociation_enthalpy_ev": 4.068}
{"substituent": "acetamido", "molecule": "CC(=O)NCCCCCS(C)(=O)=O", "product": "[CH2]CCCNC(C)=O + [CH2]S(C)(=O)=O", "bond_dissociation_enthalpy_ev": 4.085}
{"substituent": "methylsulfonyl", "molecule": "CS(=O)(=O)CCCCCS(C)(=O)=O", "product": "[CH2]S(C)(=O)=O + [CH2]CCCS(C)(=O)=O", "bond_dissociation_enthalpy_ev": 4.103}
{"substituent": "methoxycarbonyl", "molecule": "COC(=O)CCCCCS(C)(=O)=O", "product": "[CH2]CCCC(=O)OC + [CH2]S(C)(=O)=O", "bond_dissociation_enthalpy_ev": 4.111}
{"substituent": "carbamoyl", "molecule": "CS(=O)(=O)CCCCCC(N)=O", "product": "[CH2]S(C)(=O)=O + [CH2]CCCC(N)=O", "bond_dissociation_enthalpy_ev": 4.129}